# Conformers, computed (isolated molecules, atoms numbered as in the SMILES, hydrogens last, machine-learned potential, ±0.004 eV)

## C[Si@](CO)(CB(O)O)[C@@H]1CCCS[C@@H]1Br

{"conformer": "1", "shape": "C1-Si2-C3-O4 -156°; Si2-C3-O4-H21 -167°; C1-Si2-C5-B6 65°; Si2-C5-B6-O7 -108°; C5-B6-O7-H24 179°; Si2 on C9 axial; Br15 on C14 equatorial; hydrogen bond O8-H···O4 1.91 Å", "delta_e_ev": 0.000}
{"conformer": "2", "shape": "C1-Si2-C3-O4 175°; Si2-C3-O4-H21 172°; C1-Si2-C5-B6 46°; Si2-C5-B6-O7 -100°; C5-B6-O7-H24 -2°; Si2 on C9 axial; Br15 on C14 equatorial", "delta_e_ev": 0.184}
{"conformer": "3", "shape": "C1-Si2-C3-O4 -177°; Si2-C3-O4-H21 -83°; C1-Si2-C5-B6 -163°; Si2-C5-B6-O7 -56°; C5-B6-O7-H24 4°; hydrogen bond O7-H···O4 1.88 Å", "delta_e_ev": 0.206}
{"conformer": "4", "shape": "C1-Si2-C3-O4 174°; Si2-C3-O4-H21 178°; C1-Si2-C5-B6 -63°; Si2-C5-B6-O7 76°; C5-B6-O7-H24 -3°", "delta_e_ev": 0.224}

## BrCCCCCCc1ccccc1

{"conformer": "1", "shape": "Br1-C2-C3-C4 -68°; C2-C3-C4-C5 -66°; C3-C4-C5-C6 -174°; C4-C5-C6-C7 -66°; C5-C6-C7-C8 -61°", "delta_e_ev": 0.000}
{"conformer": "2", "shape": "Br1-C2-C3-C4 67°; C2-C3-C4-C5 -179°; C3-C4-C5-C6 -178°; C4-C5-C6-C7 -178°; C5-C6-C7-C8 -62°", "delta_e_ev": 0.020}
{"conformer": "3", "shape": "Br1-C2-C3-C4 67°; C2-C3-C4-C5 -180°; C3-C4-C5-C6 -178°; C4-C5-C6-C7 -177°; C5-C6-C7-C8 -177°", "delta_e_ev": 0.029}
{"conformer": "4", "shape": "Br1-C2-C3-C4 -60°; C2-C3-C4-C5 -56°; C3-C4-C5-C6 -175°; C4-C5-C6-C7 -180°; C5-C6-C7-C8 -180°", "delta_e_ev": 0.029}
{"conformer": "5", "shape": "Br1-C2-C3-C4 180°; C2-C3-C4-C5 -179°; C3-C4-C5-C6 180°; C4-C5-C6-C7 -180°; C5-C6-C7-C8 -180°", "delta_e_ev": 0.030}

## N#CC(=O)CC(=O)c1ccco1

{"conformer": "1", "shape": "C2-C3-C5-C6 -70°; C3-C5-C6-O7 -6°; C5-C6-C8-C9 179°", "delta_e_ev": 0.000}
{"conformer": "2", "shape": "C2-C3-C5-C6 -175°; C3-C5-C6-O7 -109°; C5-C6-C8-C9 -177°", "delta_e_ev": 0.006}
{"conformer": "3", "shape": "C2-C3-C5-C6 39°; C3-C5-C6-O7 -130°; C5-C6-C8-C9 -179°", "delta_e_ev": 0.033}
{"conformer": "4", "shape": "C2-C3-C5-C6 65°; C3-C5-C6-O7 -111°; C5-C6-C8-C9 0°", "delta_e_ev": 0.068}
{"conformer": "5", "shape": "C2-C3-C5-C6 -70°; C3-C5-C6-O7 -7°; C5-C6-C8-C9 -1°", "delta_e_ev": 0.071}

## O=C/C=C/C=C\c1ccccc1

{"conformer": "1", "shape": "O1-C2-C3-C4 180°; C3-C4-C5-C6 180°; C5-C6-C7-C8 -91°", "delta_e_ev": 0.000}
{"conformer": "2", "shape": "O1-C2-C3-C4 2°; C3-C4-C5-C6 175°; C5-C6-C7-C8 -38°", "delta_e_ev": 0.008}
{"conformer": "3", "shape": "O1-C2-C3-C4 179°; C3-C4-C5-C6 33°; C5-C6-C7-C8 -135°", "delta_e_ev": 0.109}
{"conformer": "4", "shape": "O1-C2-C3-C4 3°; C3-C4-C5-C6 36°; C5-C6-C7-C8 -136°", "delta_e_ev": 0.186}

## O=C/C=C\C=C/c1ccccc1

{"conformer": "1", "shape": "O1-C2-C3-C4 180°; C3-C4-C5-C6 -172°; C5-C6-C7-C8 -140°", "delta_e_ev": 0.000}
{"conformer": "2", "shape": "O1-C2-C3-C4 6°; C3-C4-C5-C6 -173°; C5-C6-C7-C8 -141°", "delta_e_ev": 0.024}
{"conformer": "3", "shape": "O1-C2-C3-C4 -174°; C3-C4-C5-C6 52°; C5-C6-C7-C8 39°", "delta_e_ev": 0.136}

## CP(C)[C@H](N)C(=O)NCBr

{"conformer": "1", "shape": "C1-P2-C4-N5 86°; P2-C4-N5-H18 36°; P2-C4-C6-O7 -77°; C4-C6-N8-C9 174°; C6-N8-C9-Br10 -90°", "delta_e_ev": 0.000}
{"conformer": "2", "shape": "C1-P2-C4-N5 -163°; P2-C4-N5-H18 83°; P2-C4-C6-O7 -48°; C4-C6-N8-C9 172°; C6-N8-C9-Br10 -88°", "delta_e_ev": 0.078}
{"conformer": "3", "shape": "C1-P2-C4-N5 -179°; P2-C4-N5-H18 37°; P2-C4-C6-O7 -86°; C4-C6-N8-C9 174°; C6-N8-C9-Br10 -89°", "delta_e_ev": 0.090}
{"conformer": "4", "shape": "C1-P2-C4-N5 51°; P2-C4-N5-H18 -94°; P2-C4-C6-O7 125°; C4-C6-N8-C9 -172°; C6-N8-C9-Br10 91°", "delta_e_ev": 0.108}
{"conformer": "5", "shape": "C1-P2-C4-N5 -41°; P2-C4-N5-H18 79°; P2-C4-C6-O7 -33°; C4-C6-N8-C9 -171°; C6-N8-C9-Br10 88°; hydrogen bond N8-H···N5 2.12 Å", "delta_e_ev": 0.125}